**Effects of one substituent (calculated, isolated molecules, 298.15 K, from a machine-learned potential, ±0.02 eV)**

**Bond dissociation enthalpy**

| substituent | molecule | product | bond dissociation enthalpy (eV) |
| --- | --- | --- | --- |
| cyano | N#CCNC(=O)COO | N#CC[NH] + O=[C]COO | 4.248 |
| H | CNC(=O)COO | C[NH] + O=[C]COO | 4.252 |
| methoxycarbonyl | COC(=O)CNC(=O)COO | COC(=O)C[NH] + O=[C]COO | 4.265 |
| vinyl | C=CCNC(=O)COO | C=CC[NH] + O=[C]COO | 4.266 |
| hydroxymethyl | O=C(COO)NCCO | O=[C]COO + [NH]CCO | 4.271 |
| aminomethyl | NCCNC(=O)COO | [NH]CCN + O=[C]COO | 4.280 |
| dimethylamino | CN(C)CNC(=O)COO | CN(C)C[NH] + O=[C]COO | 4.283 |
| benzyl | O=C(COO)NCCc1ccccc1 | O=[C]COO + [NH]CCc1ccccc1 | 4.309 |

| substituent | molecule | product | bond dissociation enthalpy (eV) |
| --- | --- | --- | --- |
| methylsulfonyl | CS(=O)(=O)C(O)CC=O | [CH2]C(O)S(C)(=O)=O + [CH]=O | 3.586 |
| silyl | O=CCC(O)[SiH3] | [CH]=O + [CH2]C(O)[SiH3] | 3.606 |
| acetyl | CC(=O)C(O)CC=O | [CH2]C(O)C(C)=O + [CH]=O | 3.633 |
| chloro | O=CCC(O)Cl | [CH]=O + [CH2]C(O)Cl | 3.640 |
| dimethylphosphino | CP(C)C(O)CC=O | [CH2]C(O)P(C)C + [CH]=O | 3.676 |
| carboxy | O=CCC(O)C(=O)O | [CH]=O + [CH2]C(O)C(=O)O | 3.682 |
| dimethylamino | CN(C)C(O)CC=O | [CH2]C(O)N(C)C + [CH]=O | 3.696 |
| acetamido | CC(=O)NC(O)CC=O | [CH2]C(O)NC(C)=O + [CH]=O | 3.698 |
| hydroxy | O=CCC(O)O | [CH]=O + [CH2]C(O)O | 3.699 |
| fluoro | O=CCC(O)F | [CH]=O + [CH2]C(O)F | 3.701 |
| phenoxy | O=CCC(O)Oc1ccccc1 | [CH]=O + [CH2]C(O)Oc1ccccc1 | 3.702 |
| cyano | N#CC(O)CC=O | [CH2]C(O)C#N + [CH]=O | 3.705 |
| H | O=CCCO | [CH]=O + [CH2]CO | 3.714 |
| cyclopropyl | O=CCC(O)C1CC1 | [CH]=O + [CH2]C(O)C1CC1 | 3.722 |
| ethyl | CCC(O)CC=O | [CH2]C(O)CC + [CH]=O | 3.737 |
| methyl | CC(O)CC=O | [CH2]C(C)O + [CH]=O | 3.738 |
| 4-methoxyphenyl | COc1ccc(C(O)CC=O)cc1 | [CH2]C(O)c1ccc(OC)cc1 + [CH]=O | 3.740 |
| cyclobutyl | O=CCC(O)C1CCC1 | [CH]=O + [CH2]C(O)C1CCC1 | 3.741 |
| 4-nitrophenyl | O=CCC(O)c1ccc([N+](=O)[O-])cc1 | [CH]=O + [CH2]C(O)c1ccc([N+](=O)[O-])cc1 | 3.743 |
| 4-fluorophenyl | O=CCC(O)c1ccc(F)cc1 | [CH]=O + [CH2]C(O)c1ccc(F)cc1 | 3.748 |

**Proton affinity**

| substituent | molecule | product | proton affinity (eV) |
| --- | --- | --- | --- |
| cyano | N#CN1CCOCC1 | N#C[NH+]1CCOCC1 | 8.194 |
| nitro | O=[N+]([O-])N1CCOCC1 | O=[N+]([O-])[NH+]1CCOCC1 | 8.388 |
| trifluoromethyl | FC(F)(F)N1CCOCC1 | FC(F)(F)[NH+]1CCOCC1 | 8.730 |
| fluoro | FN1CCOCC1 | F[NH+]1CCOCC1 | 8.852 |
| chloro | ClN1CCOCC1 | Cl[NH+]1CCOCC1 | 9.006 |
| mercapto | SN1CCOCC1 | S[NH+]1CCOCC1 | 9.154 |
| hydroxy | ON1CCOCC1 | O[NH+]1CCOCC1 | 9.214 |
| bromo | BrN1CCOCC1 | Br[NH+]1CCOCC1 | 9.218 |
| methoxy | CON1CCOCC1 | CO[NH+]1CCOCC1 | 9.394 |
| methylthio | CSN1CCOCC1 | CS[NH+]1CCOCC1 | 9.409 |
| vinyl | C=CN1CCOCC1 | C=C[NH+]1CCOCC1 | 9.472 |
| acetamido | CC(=O)NN1CCOCC1 | CC(=O)N[NH+]1CCOCC1 | 9.580 |
| H | C1COCCN1 | C1COCC[NH2+]1 | 9.615 |
| hydroxymethyl | OCN1CCOCC1 | OC[NH+]1CCOCC1 | 9.647 |
| phenyl | c1ccc(N2CCOCC2)cc1 | c1ccc([NH+]2CCOCC2)cc1 | 9.739 |
| cyclopropyl | C1CN(C2CC2)CCO1 | C1C[NH+](C2CC2)CCO1 | 9.780 |
| ethyl | CCN1CCOCC1 | CC[NH+]1CCOCC1 | 9.882 |
| aminomethyl | NCN1CCOCC1 | NC[NH+]1CCOCC1 | 9.951 |
| benzyl | c1ccc(CN2CCOCC2)cc1 | c1ccc(C[NH+]2CCOCC2)cc1 | 9.960 |
| tert-butyl | CC(C)(C)N1CCOCC1 | CC(C)(C)[NH+]1CCOCC1 | 10.067 |